## Computed geometry and vibrations (gas phase, Å, at the energy minimum)

### C=C[C@@]1(C(N)=O)C[C@@H]2OC[C@H](F)[C@]2(O)C1, C10H14FNO3

Harmonic vibrations (cm^-1): 34, 45, 89, 115, 165, 182, 206, 222, 247, 277, 301, 342, 349, 376, 401, 424, 437, 460, 488, 537, 576, 598, 638, 644, 691, 744, 764, 789, 815, 892, 910, 922, 953, 976, 998, 1013, 1032, 1044, 1051, 1077, 1091, 1106, 1126, 1139, 1163, 1184, 1193, 1231, 1264, 1284, 1295, 1306, 1309, 1333, 1358, 1362, 1367, 1376, 1391, 1421, 1454, 1487, 1499, 1508, 1621, 1679, 1766, 3007, 3013, 3068, 3078, 3118, 3123, 3135, 3142, 3144, 3151, 3238, 3602, 3742, 3800
Zero-point energy: 625 kJ/mol
Entropy at 298.15 K (vibrations below 60 cm^-1 counted as 60): 485.5 J/(mol K)
Rotational constants (GHz): 1.013, 0.477, 0.412

29
C=C[C@@]1(C(N)=O)C[C@@H]2OC[C@H](F)[C@]2(O)C1 C10H14FNO3
C -0.32 -1.14 0.74
H -2.80 -3.07 -0.37
C -0.31 0.39 -1.20
O -1.34 2.88 0.44
H -1.47 0.63 1.24
C -0.24 2.57 0.04
C -0.43 0.32 1.19
C -1.51 -2.06 1.07
C 1.74 1.03 0.18
H 0.03 0.47 2.16
H 2.13 1.44 1.11
H 0.54 -1.63 -1.19
H 1.60 -1.35 0.92
H -1.35 0.70 -1.34
H -1.09 -3.58 -0.39
H 0.32 4.41 -0.62
H 1.51 3.17 -0.88
F -2.62 -1.34 1.44
H 0.24 0.60 -2.11
N 0.63 3.46 -0.49
H 3.66 0.50 -0.49
C -1.77 -2.74 -0.26
O -1.52 -1.73 -1.24
C -0.33 -1.09 -0.81
H -1.26 -2.75 1.87
H 2.28 0.09 -1.63
O 0.82 -1.81 1.26
C 2.60 0.51 -0.69
C 0.24 1.11 0.05

### CO[C@@H]1S[C@@H](NC(C)=O)[C@@H]2CCN[C@H](Cl)CC[C@H]21, C12H21ClN2O2S

Harmonic vibrations (cm^-1): 21, 33, 42, 46, 62, 63, 95, 113, 168, 172, 195, 208, 225, 241, 258, 281, 296, 323, 339, 361, 409, 418, 422, 446, 478, 485, 501, 534, 601, 609, 623, 645, 684, 740, 762, 800, 811, 860, 879, 907, 969, 977, 993, 1008, 1019, 1046, 1058, 1061, 1080, 1096, 1139, 1147, 1153, 1156, 1167, 1182, 1189, 1200, 1219, 1230, 1244, 1249, 1256, 1288, 1297, 1303, 1320, 1323, 1336, 1365, 1378, 1383, 1387, 1396, 1407, 1408, 1411, 1447, 1479, 1480, 1488, 1491, 1495, 1499, 1505, 1515, 1523, 1534, 1538, 1750, 3001, 3005, 3011, 3016, 3026, 3036, 3051, 3059, 3068, 3071, 3074, 3088, 3096, 3102, 3107, 3128, 3144, 3151, 3151, 3569, 3631
Zero-point energy: 875 kJ/mol
Entropy at 298.15 K (vibrations below 60 cm^-1 counted as 60): 598.8 J/(mol K)
Rotational constants (GHz): 0.389, 0.238, 0.158

39
CO[C@@H]1S[C@@H](NC(C)=O)[C@@H]2CCN[C@H](Cl)CC[C@H]21 C12H21ClN2O2S
H 0.56 1.94 2.93
O -0.27 0.05 -3.42
C 0.14 0.55 -1.14
C 2.23 2.54 0.83
H 1.72 3.58 -0.93
S -0.87 -1.92 -1.64
H -2.56 -3.07 3.75
C -0.39 0.78 1.38
H 2.84 1.20 2.17
H 0.93 -1.10 -4.64
H 0.33 2.97 -0.08
C -0.06 -0.15 0.20
H -2.16 -0.60 -0.06
C -1.21 -1.13 -0.03
H -0.43 -0.25 -5.41
C -2.41 -2.22 1.81
H -0.85 1.69 1.00
C 1.34 2.71 -0.39
H 0.83 -0.74 0.44
H 1.19 -0.92 -2.37
H 1.37 1.79 -2.33
H -1.51 -4.01 2.68
C 0.81 1.10 2.27
H -3.28 -4.04 2.47
N 2.06 1.35 1.55
C -2.42 -3.42 2.73
H -0.73 -1.70 -4.43
H 2.27 0.90 -1.11
H -1.14 0.31 2.01
C -0.11 -0.80 -4.53
H -0.76 1.14 -1.34
H 1.00 0.24 2.90
C 1.35 1.47 -1.29
O -3.30 -1.40 1.82
C 0.18 -0.52 -2.23
N -1.32 -2.13 0.99
H -0.65 -2.87 0.99
Cl 2.02 4.07 1.88
H 3.27 2.60 0.54

### CO[C@@H]1S[C@@H](NC(C)=O)[C@H]2CCN[C@H](Cl)CC[C@@H]21, C12H21ClN2O2S

Harmonic vibrations (cm^-1): 27, 44, 49, 59, 70, 76, 118, 133, 156, 185, 201, 208, 209, 225, 248, 270, 278, 313, 337, 352, 395, 418, 437, 465, 474, 482, 524, 570, 603, 620, 639, 671, 684, 705, 759, 786, 815, 842, 879, 912, 942, 960, 973, 983, 1007, 1014, 1051, 1059, 1082, 1092, 1109, 1134, 1141, 1152, 1166, 1183, 1185, 1194, 1215, 1228, 1241, 1265, 1270, 1279, 1296, 1298, 1332, 1335, 1344, 1355, 1370, 1374, 1387, 1404, 1405, 1407, 1418, 1436, 1477, 1480, 1484, 1490, 1492, 1494, 1498, 1510, 1518, 1524, 1524, 1744, 3005, 3014, 3022, 3025, 3033, 3048, 3051, 3058, 3072, 3084, 3087, 3090, 3098, 3113, 3114, 3139, 3144, 3147, 3150, 3594, 3641
Zero-point energy: 875 kJ/mol
Entropy at 298.15 K (vibrations below 60 cm^-1 counted as 60): 594.0 J/(mol K)
Rotational constants (GHz): 0.447, 0.236, 0.171

39
CO[C@@H]1S[C@@H](NC(C)=O)[C@H]2CCN[C@H](Cl)CC[C@@H]21 C12H21ClN2O2S
H -1.13 -4.37 2.74
H -0.81 -0.97 -1.20
H 3.51 0.54 -2.35
H -1.31 0.20 2.25
H 1.18 -0.57 -2.27
C 0.65 0.36 -2.04
N -1.64 -1.62 1.36
H 1.77 2.19 -2.40
C -0.44 0.04 -1.00
C -1.47 -2.28 2.54
C -1.36 -0.20 1.24
C 1.09 -0.77 0.96
H -1.76 4.21 -1.47
H -2.67 -3.81 3.39
H -2.96 3.21 -0.62
H 2.52 0.86 1.11
H -2.24 0.75 -2.04
H -2.47 -4.00 1.63
C -1.64 0.97 -1.14
H 1.05 -1.74 0.47
C 3.04 0.81 -1.41
H 0.17 1.16 0.72
O -0.92 -1.78 3.50
C 2.49 -0.19 0.78
N 3.04 -0.31 -0.56
S -2.70 0.61 0.31
C -2.22 3.23 -1.43
H 0.95 -0.94 2.03
C -0.06 0.12 0.48
H 3.95 -0.75 -0.55
H -2.21 -2.04 0.65
H -2.72 3.01 -2.37
O -1.19 2.29 -1.18
C 1.67 1.42 -1.63
Cl 4.15 2.18 -0.80
H 1.36 1.95 -0.73
H 3.16 -0.73 1.45
H 0.15 0.66 -2.96
C -1.97 -3.70 2.56

### CO[C@@H]1S[C@@H](NC(C)=O)[C@H]2CCN[C@H](Cl)CC[C@H]21, C12H21ClN2O2S

Harmonic vibrations (cm^-1): 21, 37, 39, 52, 60, 74, 104, 123, 143, 180, 197, 209, 213, 233, 250, 277, 280, 295, 331, 348, 388, 411, 433, 442, 462, 500, 542, 560, 589, 609, 635, 662, 675, 707, 741, 766, 794, 848, 872, 911, 962, 988, 997, 1005, 1012, 1032, 1043, 1060, 1063, 1091, 1106, 1131, 1152, 1172, 1180, 1184, 1195, 1201, 1216, 1230, 1238, 1242, 1268, 1282, 1297, 1309, 1321, 1332, 1346, 1353, 1377, 1384, 1386, 1394, 1407, 1412, 1427, 1437, 1479, 1480, 1481, 1493, 1494, 1498, 1500, 1511, 1514, 1524, 1531, 1745, 3003, 3008, 3018, 3027, 3035, 3049, 3053, 3058, 3067, 3075, 3083, 3086, 3088, 3100, 3112, 3128, 3142, 3151, 3151, 3593, 3644
Zero-point energy: 874 kJ/mol
Entropy at 298.15 K (vibrations below 60 cm^-1 counted as 60): 599.5 J/(mol K)
Rotational constants (GHz): 0.373, 0.251, 0.168

39
CO[C@@H]1S[C@@H](NC(C)=O)[C@H]2CCN[C@H](Cl)CC[C@H]21 C12H21ClN2O2S
C -1.22 0.58 3.25
C 2.07 2.04 -2.23
C -0.47 -1.36 1.82
H 0.76 0.28 2.53
H -0.30 -2.38 2.18
S 0.15 -1.40 -2.21
C 0.43 0.21 -0.06
H -0.27 2.29 1.55
O 0.05 -3.40 -0.38
Cl -0.53 1.90 4.37
H -1.54 -1.27 1.63
C 1.99 3.15 -3.24
C -0.06 -0.33 2.88
H -1.71 -4.26 -1.06
C -0.84 1.05 -0.14
H -0.39 -4.14 -2.26
H 1.24 2.98 -4.01
H -2.74 1.61 2.45
H -0.28 -5.31 -0.93
O 2.91 2.01 -1.36
N 1.12 1.07 -2.35
H 1.29 -1.61 0.62
H 2.12 -0.35 -1.27
H -1.71 0.44 -0.42
C 0.28 -1.21 0.50
H -0.70 1.78 -0.93
H 2.97 3.26 -3.71
H 1.17 0.76 0.52
H -1.46 -2.04 -0.54
H 0.28 -0.81 3.80
C 1.09 -0.04 -1.44
C -1.18 1.85 1.12
H 0.39 1.16 -3.03
H -1.93 0.07 3.90
H 1.77 4.08 -2.72
N -1.92 1.10 2.14
H -1.82 2.68 0.83
C -0.37 -2.08 -0.58
C -0.63 -4.32 -1.21

### CO[C@@H]1S[C@H](NC(C)=O)[C@@H]2CCN[C@@H](Cl)CC[C@@H]21, C12H21ClN2O2S

Harmonic vibrations (cm^-1): 14, 31, 49, 55, 70, 73, 116, 131, 165, 179, 187, 210, 218, 235, 260, 278, 283, 290, 333, 343, 387, 422, 440, 451, 464, 496, 515, 566, 607, 619, 646, 669, 678, 699, 745, 769, 806, 840, 859, 910, 933, 965, 999, 1003, 1009, 1033, 1040, 1059, 1063, 1088, 1100, 1135, 1138, 1169, 1178, 1183, 1199, 1201, 1217, 1224, 1240, 1252, 1268, 1275, 1298, 1312, 1324, 1335, 1353, 1358, 1367, 1385, 1389, 1393, 1407, 1412, 1427, 1438, 1476, 1477, 1487, 1493, 1496, 1498, 1500, 1512, 1518, 1524, 1531, 1746, 3003, 3010, 3015, 3021, 3043, 3045, 3051, 3056, 3067, 3075, 3087, 3094, 3110, 3111, 3123, 3128, 3133, 3147, 3161, 3597, 3646
Zero-point energy: 875 kJ/mol
Entropy at 298.15 K (vibrations below 60 cm^-1 counted as 60): 594.9 J/(mol K)
Rotational constants (GHz): 0.410, 0.245, 0.176

39
CO[C@@H]1S[C@H](NC(C)=O)[C@@H]2CCN[C@@H](Cl)CC[C@@H]21 C12H21ClN2O2S
H 0.52 2.59 -0.60
H 1.29 0.49 -0.86
H -2.14 1.78 -1.42
H 1.21 -1.65 -1.73
C -0.70 2.28 -2.80
H 1.55 1.30 1.34
H 3.44 -1.53 1.41
Cl 3.33 -3.35 -0.81
H -1.01 -0.39 -1.57
H 0.47 -3.80 -0.25
C 0.34 -1.95 -1.14
H 2.67 -0.80 0.03
N -1.16 1.98 -1.56
C -0.39 0.95 2.07
C 2.48 -1.42 0.90
H -1.91 0.58 4.15
H -2.88 -0.69 3.37
C -0.45 -0.71 -0.69
H 2.16 -3.54 1.22
S -1.16 2.29 1.09
H -1.18 -1.00 0.07
O 0.49 2.44 -3.02
C -2.30 0.21 3.20
C 0.82 0.49 1.25
H -2.95 0.98 2.76
H -1.97 3.49 -4.01
C 1.43 -0.78 1.82
H -0.08 1.39 3.03
O -1.25 -0.12 2.32
C 2.05 -2.80 0.43
C 0.40 0.47 -0.23
H 0.63 -1.50 2.00
C -0.27 1.85 -0.44
H -2.68 1.91 -3.62
C -1.75 2.43 -3.87
H 1.86 -0.55 2.79
N 0.74 -2.85 -0.06
H -1.36 2.04 -4.80
H -0.31 -2.53 -1.80

### N#Cc1cccc(C(=O)NCBr)c1, C9H7BrN2O

Harmonic vibrations (cm^-1): 22, 36, 65, 103, 128, 162, 209, 279, 317, 366, 383, 426, 447, 490, 507, 562, 582, 615, 675, 695, 753, 764, 832, 873, 915, 959, 985, 1014, 1015, 1072, 1114, 1164, 1188, 1217, 1251, 1283, 1310, 1330, 1349, 1453, 1475, 1514, 1553, 1630, 1651, 1754, 2282, 3136, 3192, 3200, 3212, 3219, 3220, 3656
Zero-point energy: 380 kJ/mol
Entropy at 298.15 K (vibrations below 60 cm^-1 counted as 60): 465.8 J/(mol K)
Rotational constants (GHz): 1.060, 0.257, 0.216

20
N#Cc1cccc(C(=O)NCBr)c1 C9H7BrN2O
H 1.17 3.08 1.90
C -0.15 0.48 0.16
N 4.31 -1.34 0.35
H -3.13 -2.67 -0.99
C 1.12 2.13 1.38
C -1.47 0.11 -0.44
Br -2.43 -1.91 -3.25
C 3.37 -0.68 0.46
C -2.82 -1.69 -1.33
N -1.69 -1.24 -0.60
O -2.30 0.94 -0.72
H 0.98 -1.23 -0.52
H 3.20 1.67 1.69
H -0.97 2.31 0.88
C 2.19 0.13 0.59
C 0.99 -0.30 0.03
H -0.95 -1.89 -0.41
C 2.26 1.35 1.27
C -0.08 1.71 0.82
H -3.61 -0.96 -1.27